Conformers (computed, isolated molecules, atoms numbered as in the SMILES, hydrogens last, ±0.004 eV)

Cc1ccc(O)c(O)c1:

conformer	shape	relative energy (eV)
1	C4-C5-O6-H15 0°; C5-C7-O8-H16 0°	0.000
2	C4-C5-O6-H15 179°; C5-C7-O8-H16 180°	0.006

Cc1ccc(O)c(S(=O)(=O)N[C@@H]2CO[C@@](O)(F)[C@@H]2Br)c1:

conformer	shape	relative energy (eV)
1	C4-C5-O6-H26 -175°; C5-C7-S8-O9 -148°; C7-S8-N11-C12 -51°; S8-N11-C12-C13 -151°; O14-C15-O16-H31 42°; hydrogen bond O6-H···O10 1.77 Å	0.000
2	C4-C5-O6-H26 165°; C5-C7-S8-O9 34°; C7-S8-N11-C12 -60°; S8-N11-C12-C13 -153°; O14-C15-O16-H31 -54°; hydrogen bond O6-H···O9 1.85 Å	0.007
3	C4-C5-O6-H26 170°; C5-C7-S8-O9 18°; C7-S8-N11-C12 66°; S8-N11-C12-C13 -81°; O14-C15-O16-H31 43°; hydrogen bond O6-H···O9 1.78 Å	0.077
4	C4-C5-O6-H26 174°; C5-C7-S8-O9 7°; C7-S8-N11-C12 77°; S8-N11-C12-C13 -162°; O14-C15-O16-H31 -57°; hydrogen bond O6-H···O9 1.76 Å	0.099
5	C4-C5-O6-H26 -173°; C5-C7-S8-O9 -142°; C7-S8-N11-C12 -76°; S8-N11-C12-C13 -77°; O14-C15-O16-H31 38°; hydrogen bond O6-H···O10 1.76 Å	0.111

Cc1ccc(O)c(S(=O)(=O)N[C@@H]2CO[C@@](O)(F)[C@H]2Br)c1:

conformer	shape	relative energy (eV)
1	C4-C5-O6-H26 164°; C5-C7-S8-O9 32°; C7-S8-N11-C12 -64°; S8-N11-C12-C13 -76°; O14-C15-O16-H31 52°; hydrogen bond O6-H···O9 1.84 Å	0.000
2	C4-C5-O6-H26 -164°; C5-C7-S8-O9 -34°; C7-S8-N11-C12 65°; S8-N11-C12-C13 -91°; O14-C15-O16-H31 51°; hydrogen bond O6-H···O9 1.84 Å; hydrogen bond N11-H···O16 2.28 Å	0.035
3	C4-C5-O6-H26 175°; C5-C7-S8-O9 138°; C7-S8-N11-C12 83°; S8-N11-C12-C13 -74°; O14-C15-O16-H31 58°; hydrogen bond O6-H···O10 1.76 Å	0.074
4	C4-C5-O6-H26 -162°; C5-C7-S8-O9 -170°; C7-S8-N11-C12 58°; S8-N11-C12-C13 -89°; O14-C15-O16-H31 56°; hydrogen bond O6-H···O10 1.86 Å	0.076
5	C4-C5-O6-H26 167°; C5-C7-S8-O9 33°; C7-S8-N11-C12 -79°; S8-N11-C12-C13 -104°; O14-C15-O16-H31 54°; hydrogen bond O6-H···O9 1.87 Å	0.080